**Isomers (computed, gas phase, 298.15 K)**

C7H8FO4P (±0.6 kcal/mol)

isomer: enthalpy above the lowest of these (kcal/mol)
O=P(O)(O)OCc1ccc(F)cc1: 0.0
O=P(O)(O)Oc1cccc(CF)c1: 1.2

C10H16O (±0.2 kcal/mol)

C=C[C@H](C)C[C@H](C=C)C(C)=O: 0.0
C=C[C@H](C)C[C@@H](C=C)C(C)=O: 1.1

C7H14N2O (±0.2 kcal/mol)

CC(=O)NC/C=C\CCN: 0.0
CC(=O)NC/C=C/CCN: 1.8

C6H13NO2S (±0.2 kcal/mol)

CS(=O)(=O)[C@H]1CC[C@H](N)C1: 0.0
CS(=O)(=O)[C@H]1CC[C@@H](N)C1: 0.5

C11H18N6OS (±0.3 kcal/mol)

C#Cn1c(NN)nnc1OC[C@H]1NCSCC[C@H]1C: 0.0
C#Cn1c(NN)nnc1OC[C@H]1NCSCC[C@@H]1C: 0.2

C8H9NO3 (±0.2 kcal/mol)

C=C[C@H]1C(=O)NC(=O)[C@@H]1C(C)=O: 0.0
C=C[C@H]1C(=O)NC(=O)[C@H]1C(C)=O: 2.6

C9H19NO2 (±0.5 kcal/mol)

CCCOC(=O)NCC(C)(C)C: 0.0
CCCNC(=O)OCC(C)(C)C: 0.4
CC(C)CNC(=O)OCC(C)C: 0.9
CC[C@H](N)C(=O)OCC(C)(C)C: 7.9
CCCOC(=O)[C@H](N)C(C)(C)C: 9.0
CC(C)COC(=O)[C@H](N)C(C)C: 9.2
CC(C)(C)COC(=N)CCCO: 22.9
CC(C)(C)[C@H]1CN(CO)CCO1: 32.4
CC(C)(C)N1CCO[C@H](CO)C1: 36.4
CO[C@H]1CN(C(C)(C)C)CCO1: 42.0
CN(C)COCOCC1CCC1: 67.9
CON1CCO[C@H](C(C)(C)C)C1: 68.0

C10H17N3O2S (±0.3 kcal/mol)

C1CO[C@H](/N=N/[C@H]2CC[C@@H]3SCO[C@@H]3N2)C1: 0.0
C1CO[C@H](/N=N/[C@H]2CC[C@H]3SCO[C@@H]3N2)C1: 4.1
C1CO[C@H](/N=N/[C@@H]2CC[C@H]3SCO[C@@H]3N2)C1: 5.4
C1CO[C@H](/N=N/[C@H]2CC[C@@H]3SCO[C@H]3N2)C1: 5.8